Heats of reaction, calculated (gas phase, 298.15 K, machine-learned potential, ±3 kJ/mol)

reaction: type; ΔH (kJ/mol)
CC(=O)OC(CO)CO ⇌ CC(=O)OC(C=O)CO + [H][H]: loss of hydrogen from the alcohol; 83.6
CC#CCOC(C)=O + ClCl ⇌ CC(=O)OCC#CCCl + Cl: chlorination of a saturated carbon; -99.5
CC(=S)OCCN + C ⇌ CC + NCCOC=S: exchange of groups with methane; 37.1
CC(=O)c1cncnc1 + O[N+](=O)[O-] ⇌ CC(=O)c1cnc([N+](=O)[O-])nc1 + O: nitration of the aromatic ring with nitric acid; -96.3
OCc1cccc(S)n1 + ClCl ⇌ OCc1cc(Cl)cc(S)n1 + Cl: chlorination of the aromatic ring; -120.7
ONc1c[nH]cn1 + O[N+](=O)[O-] ⇌ O=[N+]([O-])c1nc(NO)c[nH]1 + O: nitration of the aromatic ring with nitric acid; -112.3